## Conformers, calculated (isolated molecules, atoms numbered as in the SMILES, hydrogens last, from a machine-learned potential, ±0.004 eV)

### CC(C)(C)[C@@H]1CCC[C@@H]2CC[C@@H](B(O)O)C[C@H]21

conformer: shape | ΔE (eV)
1: C1-C2-C5-C6 -35°; C11-C12-B13-O14 -7°; C12-B13-O14-H40 1°; C12-B13-O15-H41 179°; C2 on C5 equatorial; C10 on C9 equatorial; C16 on C17 equatorial; C8 on C9 equatorial; B13 on C12 equatorial; C5 on C17 equatorial | 0.000
2: C1-C2-C5-C6 84°; C11-C12-B13-O14 29°; C12-B13-O14-H40 177°; C12-B13-O15-H41 3°; C2 on C5 equatorial; C10 on C9 equatorial; C16 on C17 equatorial; C8 on C9 equatorial; B13 on C12 equatorial; C5 on C17 equatorial | 0.033
3: C1-C2-C5-C6 85°; C11-C12-B13-O14 -169°; C12-B13-O14-H40 -178°; C12-B13-O15-H41 178°; C2 on C5 equatorial; C10 on C9 equatorial; C16 on C17 equatorial; C8 on C9 equatorial; B13 on C12 equatorial; C5 on C17 equatorial | 0.141
4: C1-C2-C5-C6 84°; C11-C12-B13-O14 20°; C12-B13-O14-H40 178°; C12-B13-O15-H41 -177°; C2 on C5 equatorial; C10 on C9 equatorial; C16 on C17 equatorial; C8 on C9 equatorial; B13 on C12 equatorial; C5 on C17 equatorial | 0.143
5: C1-C2-C5-C6 -35°; C11-C12-B13-O14 63°; C12-B13-O14-H40 -180°; C12-B13-O15-H41 179°; C2 on C5 equatorial; C10 on C9 equatorial; C16 on C17 equatorial; C8 on C9 equatorial; B13 on C12 equatorial; C5 on C17 equatorial | 0.154

### CC(C)(C)[C@@H]1CCC[C@@H]2CC[C@H](B(O)O)C[C@@H]21

1: C1-C2-C5-C6 -75°; C11-C12-B13-O14 -176°; C12-B13-O14-H40 -180°; C12-B13-O15-H41 0°; C2 on C5 equatorial; C10 on C9 equatorial; C16 on C17 axial; C8 on C9 axial; B13 on C12 equatorial; C5 on C17 equatorial | 0.000
2: C1-C2-C5-C6 44°; C11-C12-B13-O14 54°; C12-B13-O14-H40 0°; C12-B13-O15-H41 0°; C2 on C5 equatorial; C10 on C9 equatorial; C16 on C17 axial; C8 on C9 axial; B13 on C12 equatorial; C5 on C17 equatorial | 0.102
3: C1-C2-C5-C6 -75°; C11-C12-B13-O14 -168°; C12-B13-O14-H40 2°; C12-B13-O15-H41 -2°; C2 on C5 equatorial; C10 on C9 equatorial; C16 on C17 axial; C8 on C9 axial; B13 on C12 equatorial; C5 on C17 equatorial | 0.103
4: C1-C2-C5-C6 43°; C11-C12-B13-O14 100°; C12-B13-O14-H40 -178°; C12-B13-O15-H41 178°; C2 on C5 equatorial; C10 on C9 equatorial; C16 on C17 axial; C8 on C9 axial; B13 on C12 equatorial; C5 on C17 equatorial | 0.146

### CC(C)(C)[C@@H]1CCC[C@@H]2CC[C@H](B(O)O)C[C@H]21

1: C1-C2-C5-C6 -35°; C11-C12-B13-O14 24°; C12-B13-O14-H40 -4°; C12-B13-O15-H41 -177°; C2 on C5 equatorial; C10 on C9 equatorial; C16 on C17 equatorial; C8 on C9 equatorial; B13 on C12 axial; C5 on C17 equatorial | 0.000
2: C1-C2-C5-C6 -153°; C11-C12-B13-O14 -158°; C12-B13-O14-H40 3°; C12-B13-O15-H41 177°; C2 on C5 equatorial; C10 on C9 equatorial; C16 on C17 equatorial; C8 on C9 equatorial; B13 on C12 axial; C5 on C17 equatorial | 0.037
3: C1-C2-C5-C6 82°; C11-C12-B13-O14 -161°; C12-B13-O14-H40 3°; C12-B13-O15-H41 -4°; C2 on C5 equatorial; C10 on C9 equatorial; C16 on C17 equatorial; C8 on C9 equatorial; B13 on C12 axial; C5 on C17 equatorial | 0.130
4: C1-C2-C5-C6 -37°; C11-C12-B13-O14 7°; C12-B13-O14-H40 0°; C12-B13-O15-H41 -180° | 0.251
5: C1-C2-C5-C6 173°; C11-C12-B13-O14 -127°; C12-B13-O14-H40 180°; C12-B13-O15-H41 -180° | 0.550

### CC(C)[C@@H]1CC[C@@H]([S@](C)=O)C1

1: C1-C2-C4-C5 178°; C6-C7-S8-C9 -174° | 0.000
2: C1-C2-C4-C5 -60°; C6-C7-S8-C9 -71° | 0.003
3: C1-C2-C4-C5 -177°; C6-C7-S8-C9 -173° | 0.058
4: C1-C2-C4-C5 57°; C6-C7-S8-C9 -71° | 0.060

### CC(C)[C@@H]1CC[C@H]([S@](C)=O)C1

1: C1-C2-C4-C5 177°; C6-C7-S8-C9 173° | 0.000
2: C1-C2-C4-C5 -60°; C6-C7-S8-C9 68° | 0.004
3: C1-C2-C4-C5 53°; C6-C7-S8-C9 172° | 0.057
4: C1-C2-C4-C5 -179°; C6-C7-S8-C9 174° | 0.057
5: C1-C2-C4-C5 58°; C6-C7-S8-C9 67° | 0.060

### CC(C)[C@@H]1CC[C@@H]1[N+](=O)[O-]

1: C1-C2-C4-C5 177°; C6-C7-N8-O9 156° | 0.000
2: C1-C2-C4-C5 -64°; C6-C7-N8-O9 -27° | 0.060
3: C1-C2-C4-C5 -76°; C6-C7-N8-O9 18° | 0.076
4: C1-C2-C4-C5 -85°; C6-C7-N8-O9 174° | 0.119
5: C1-C2-C4-C5 177°; C6-C7-N8-O9 163° | 0.123